Geometry and vibrations of CCO/C=C\C[Si](C)(C)n1cnnc1C, C10H19N3OSi, calculated (gas phase, Å, at the energy minimum)

34
C10H19N3OSi
C -1.7843 -1.5722 -2.6302
C -0.2949 -1.8276 -2.6888
O 0.3783 -1.4250 -1.4912
C 0.1633 -2.2363 -0.4250
C 0.7210 -1.9915 0.7631
C 1.5944 -0.8053 1.0391
Si 0.6110 0.6544 1.6641
C 1.7092 2.1167 1.9959
C -0.3623 0.1979 3.1783
N -0.5875 1.0997 0.4318
C -1.9498 0.9376 0.5156
N -2.5595 1.3163 -0.5694
N -1.5752 1.7526 -1.4414
C -0.4256 1.6133 -0.8358
C 0.8829 1.9551 -1.4496
H -2.2516 -2.1448 -1.8298
H -1.9890 -0.5172 -2.4649
H -2.2419 -1.8755 -3.5719
H 0.1676 -1.2410 -3.4789
H -0.0775 -2.8827 -2.8760
H -0.4667 -3.1008 -0.5965
H 0.5059 -2.6875 1.5612
H 2.3503 -1.0501 1.7901
H 2.1300 -0.5125 0.1330
H 2.3487 2.3521 1.1461
H 1.1225 3.0030 2.2389
H 2.3585 1.9006 2.8463
H -1.0131 -0.6576 2.9974
H 0.3262 -0.0734 3.9806
H -0.9722 1.0296 3.5317
H -2.4401 0.5426 1.3880
H 1.3703 2.7748 -0.9230
H 1.5480 1.0922 -1.4530
H 0.7032 2.2624 -2.4757

Harmonic vibrations (cm^-1): 25, 35, 57, 75, 90, 106, 124, 134, 148, 158, 178, 199, 200, 219, 224, 245, 258, 271, 310, 354, 385, 442, 454, 509, 614, 654, 669, 688, 692, 702, 705, 733, 750, 781, 808, 825, 846, 856, 871, 914, 922, 968, 979, 1014, 1040, 1045, 1070, 1114, 1142, 1152, 1172, 1200, 1210, 1220, 1277, 1291, 1294, 1298, 1339, 1380, 1393, 1420, 1423, 1431, 1449, 1460, 1463, 1467, 1476, 1492, 1495, 1498, 1507, 1522, 1528, 1566, 1712, 3026, 3029, 3031, 3033, 3045, 3049, 3083, 3108, 3111, 3113, 3119, 3123, 3124, 3128, 3150, 3153, 3166, 3201, 3268
Zero-point energy: 7.737 eV
Entropy at 298.15 K (vibrations below 60 cm^-1 counted as 60): 572.2 J/(mol K)
Rotational constants (GHz): 0.693, 0.482, 0.388